Bonds broken and formed, computed (gas phase, 298.15 K, bond dissociation enthalpies in kJ/mol, ±3 kJ/mol):

C#CCC=Cc1cccc([N+](=O)[O-])c1 + CCl -> C#CCC=Cc1cc(C)cc([N+](=O)[O-])c1 + Cl: ΔH -41 kJ/mol
  broken: C-H in C#CCC=Cc1cccc([N+](=O)[O-])c1 475, C-Cl in CCl 350
  formed: C-C in C#CCC=Cc1cc(C)cc([N+](=O)[O-])c1 435, H-Cl in Cl 431